Conformers of N#CCC(=O)NO (computed, isolated molecules, atoms numbered as in the SMILES, hydrogens last, ±0.1 kcal/mol)

{"conformer": "1", "shape": "C2-C3-C4-O5 -175°; C3-C4-N6-O7 -176°; C4-N6-O7-H11 -3°; hydrogen bond O7-H···O5 1.99 Å", "energy_above_the_lowest_kcal_per_mol": 0.00}
{"conformer": "2", "shape": "C2-C3-C4-O5 -132°; C3-C4-N6-O7 26°; C4-N6-O7-H11 -110°", "energy_above_the_lowest_kcal_per_mol": 1.57}
{"conformer": "3", "shape": "C2-C3-C4-O5 -5°; C3-C4-N6-O7 25°; C4-N6-O7-H11 -124°", "energy_above_the_lowest_kcal_per_mol": 3.78}